**Enthalpies of isomers, calculated (isolated molecules, 298.15 K)**

**C8H11FO2 (±0.9 kJ/mol)**

isomer	ΔH relative to the lowest isomer listed (kJ/mol)
O=C1[C@H](CF)CC[C@@H]1[C@H]1CO1	0
O=C1[C@H](CF)CC[C@H]1[C@H]1CO1	1
O=C1[C@H](CF)CC[C@H]1[C@@H]1CO1	2
O=C1[C@H](CF)CC[C@@H]1[C@@H]1CO1	4

**C3H6BClO3 (±0.8 kJ/mol)**

isomer	ΔH relative to the lowest isomer listed (kJ/mol)
OB(O)C/C(O)=C/Cl	0
OB(O)C/C(O)=C\Cl	22

**C10H13NO (±0.9 kJ/mol)**

isomer	ΔH relative to the lowest isomer listed (kJ/mol)
CC(=O)C[C@H]1C[C@@H]1/C=C\CC#N	0
CC(=O)C[C@H]1C[C@H]1/C=C/CC#N	2
CC(=O)C[C@H]1C[C@@H]1/C=C/CC#N	4
CC(=O)C[C@H]1C[C@H]1/C=C\CC#N	5

**C10H12N2O2 (±3 kJ/mol)**

isomer	ΔH relative to the lowest isomer listed (kJ/mol)
COC(=O)[C@H]1Cc2cccnc2CN1	0
C#C[C@H]1N[C@](C#N)(CC)OC[C@@H]1C=O	272